# Calculated enthalpies of isomers (isolated molecules, 298.15 K)

## C7H11NO2 (±1.9 kJ/mol)

isomer	relative enthalpy (kJ/mol)
CC(=O)CC[C@H](C#N)CO	0.0
COCCO/C=C\CC#N	160.4
C#C[C@H](N)C(=O)OCCC	141.3

## C13H14N2O (±1.1 kJ/mol)

isomer	relative enthalpy (kJ/mol)
CC(=O)N/C=C/C=C/C=C\c1ccncc1	7.6
CC(=O)N/C=C/C=C/C=C/c1ccncc1	0.0
CC(=O)N/C=C/C=C\C=C/c1ccncc1	14.3
CC(=O)N/C=C/C=C\C=C\c1ccncc1	3.8

## C4H7FN2O (±0.8 kJ/mol)

isomer	relative enthalpy (kJ/mol)
NC(=O)[C@]1(N)C[C@H]1F	0.0
NC(=O)[C@]1(N)C[C@@H]1F	11.5